Distorted molecules, computed positions (Å) and forces (eV/Å, ±0.009). Atoms in the order of the SMILES, hydrogens last

O=CN(Cc1ccc(Cl)cc1)CC(F)(F)F

Energy above the relaxed shape: 5.494 eV

atom x y z Fx Fy Fz
O1 1.815 -2.107 1.410 19.226 -1.328 -1.972
C2 0.768 -2.098 1.599 -17.963 -0.347 0.626
N3 0.052 -0.960 1.392 0.858 5.119 -0.523
C4 0.940 0.299 1.089 -14.938 2.240 -6.594
C5 0.830 0.735 -0.547 -0.568 -2.880 4.124
C6 1.382 -0.274 -1.405 0.270 1.385 6.095
C7 1.416 0.098 -2.643 1.825 -0.785 -5.880
C8 0.751 1.201 -3.110 -0.663 1.965 -0.299
Cl9 0.799 1.651 -4.800 0.087 -0.352 0.315
C10 0.086 2.090 -2.256 -1.247 -0.474 -1.324
C11 0.019 1.836 -0.914 5.212 -5.493 -3.438
C12 -1.347 -0.812 1.157 0.142 -6.710 2.127
C13 -2.085 -0.465 2.424 -0.921 3.322 -2.960
F14 -1.596 0.780 2.767 -1.226 -0.091 0.016
F15 -1.864 -1.209 3.371 1.855 -3.652 4.372
F16 -3.447 -0.484 2.335 0.606 1.107 -0.937
H17 0.095 -2.988 1.670 0.013 0.021 0.684
H18 1.768 0.172 1.370 11.787 -1.701 4.048
H19 0.378 1.167 1.470 0.730 -0.554 0.836
H20 2.005 -1.050 -0.896 -0.796 0.498 -0.928
H21 2.080 -0.447 -3.333 -0.714 0.172 -0.021
H22 -0.591 2.818 -2.653 0.217 0.583 -0.495
H23 -0.407 2.376 -0.249 -2.856 3.653 4.177
H24 -1.679 -0.269 0.364 -0.346 1.709 -2.314
H25 -1.570 -1.984 0.943 -0.591 2.595 0.263

Bond to hydrogen, length, relaxed length, force on H away from its neighbour:
C2–H17 1.118 1.100 0.019
C4–H18 0.884 1.088 12.578
C4–H19 1.102 1.089 -0.520
C6–H20 1.118 1.082 -1.212
C7–H21 1.102 1.079 -0.502
C10–H22 1.070 1.080 0.443
C11–H23 0.957 1.082 6.237
C12–H24 1.017 1.091 2.830
C12–H25 1.212 1.088 -2.447

O=P(O)(O)Oc1cccc([SiH3])c1

Energy above the relaxed shape: 0.980 eV

atom x y z Fx Fy Fz
O1 1.997 -3.015 0.063 0.109 1.983 2.339
P2 1.806 -2.037 1.202 0.551 -2.279 -3.533
O3 0.476 -2.287 1.948 -1.161 -0.260 1.097
O4 2.940 -2.018 2.296 -1.497 0.982 0.243
O5 1.652 -0.514 0.770 1.561 -0.743 1.743
C6 0.673 -0.100 -0.057 -0.223 -0.714 -2.199
C7 0.575 -0.601 -1.345 -2.992 2.272 -0.489
C8 -0.441 -0.081 -2.208 1.264 -0.427 1.931
C9 -1.258 0.916 -1.691 -1.431 -0.723 -3.123
C10 -1.184 1.368 -0.429 -0.505 2.342 0.740
Si11 -2.229 2.832 0.173 0.148 -1.216 -0.838
C12 -0.171 0.883 0.316 1.313 1.869 5.593
H13 0.110 -3.188 1.933 0.549 0.610 -0.188
H14 3.731 -2.445 2.032 1.013 -0.593 -0.551
H15 1.172 -1.345 -1.667 2.027 -2.379 -0.936
H16 -0.582 -0.497 -3.186 0.041 0.057 -0.297
H17 -2.039 1.324 -2.326 0.073 -0.097 -0.139
H18 -2.969 2.325 1.276 -0.583 -0.175 1.021
H19 -3.173 3.182 -0.872 -0.271 0.107 -0.436
H20 -1.522 4.021 0.543 0.664 0.566 0.243
H21 0.061 1.360 1.384 -0.650 -1.183 -2.220

Bond to hydrogen, length, relaxed length, force on H away from its neighbour:
O3–H13 0.973 0.960 -0.769
O4–H14 0.937 0.961 1.281
C7–H15 1.007 1.080 3.259
C8–H16 1.072 1.081 0.243
C9–H17 1.086 1.082 -0.008
Si11–H18 1.422 1.477 1.158
Si11–H19 1.451 1.477 0.516
Si11–H20 1.432 1.477 0.861
C12–H21 1.192 1.083 -2.588

CO[C@@H](Cc1ccc(C#N)cc1)C(=O)O

Energy above the relaxed shape: 0.796 eV

atom x y z Fx Fy Fz
C1 -1.997 0.467 -2.487 0.609 -1.321 0.986
O2 -1.809 -0.035 -1.094 -3.924 9.677 -2.732
C3 -1.346 -1.175 -0.909 2.534 -6.439 0.521
C4 0.181 -1.228 -1.016 0.438 -0.589 0.165
C5 0.860 -0.326 -0.024 -0.062 -0.043 -0.091
C6 1.230 -0.807 1.233 0.017 0.010 0.055
C7 1.830 0.030 2.164 0.001 -0.003 -0.005
C8 2.067 1.366 1.841 -0.017 -0.006 -0.021
C9 2.695 2.235 2.793 0.014 0.024 0.027
N10 3.204 2.941 3.559 -0.011 -0.015 -0.015
C11 1.700 1.861 0.588 0.007 -0.024 0.015
C12 1.100 1.014 -0.331 0.006 0.037 0.023
C13 -1.796 -1.651 0.470 0.194 -0.563 0.147
O14 -1.438 -2.703 0.921 -0.028 -0.058 0.165
O15 -2.609 -0.822 1.125 -0.047 0.023 0.031
H16 -2.638 -0.247 -3.009 0.036 0.015 0.052
H17 -1.025 0.502 -2.980 -0.063 0.007 0.043
H18 -2.449 1.453 -2.524 0.019 -0.089 0.669
H19 -1.778 -1.874 -1.634 0.158 -0.667 0.023
H20 0.472 -0.958 -2.031 -0.033 0.022 -0.019
H21 0.478 -2.263 -0.851 0.110 0.014 -0.020
H22 1.039 -1.841 1.485 -0.004 0.003 -0.009
H23 2.117 -0.345 3.135 -0.003 -0.001 -0.005
H24 1.889 2.896 0.346 0.002 0.022 -0.009
H25 0.820 1.398 -1.303 0.009 -0.002 -0.008
H26 -2.735 -0.045 0.559 0.037 -0.031 0.012

Bond to hydrogen, length, relaxed length, force on H away from its neighbour:
C1–H16 1.092 1.092 -0.056
C1–H17 1.090 1.090 -0.075
C1–H18 1.085 1.085 -0.112
C3–H19 1.096 1.096 0.348
C4–H20 1.090 1.090 0.014
C4–H21 1.089 1.089 0.014
C6–H22 1.081 1.081 -0.004
C7–H23 1.080 1.080 -0.005
C11–H24 1.080 1.080 0.023
C12–H25 1.082 1.082 0.004
O15–H26 0.970 0.970 -0.037